# Enthalpies of homolysis, computed (gas phase, 298.15 K, some bonds left out, from a machine-learned potential, ±0.6 kcal/mol)

## COC(=O)C1CCN(C(C)(C)C)C(=O)C1

| bond | radicals formed | enthalpy of homolysis (kcal/mol) |
| --- | --- | --- |
| C-C | COC(=O)C1CCN([C](C)C)C(=O)C1 + methyl radical, [CH3] | 82.1 |
| C-N | COC(=O)C1CC[N]C(=O)C1 + tert-butyl radical, C[C](C)C | 86.3 |
| C-O | methyl radical, [CH3] + CC(C)(C)N1CCC(C([O])=O)CC1=O | 88.1 |
| C-H | COC(=O)C1C[CH]N(C(C)(C)C)C(=O)C1 + hydrogen atom, [H] | 90.4 |
| C-C | CO[C]=O + CC(C)(C)N1CC[CH]CC1=O | 91.1 |
| C-H | COC(=O)[C]1CCN(C(C)(C)C)C(=O)C1 + hydrogen atom, [H] | 91.3 |
| C-H | COC(=O)C1[CH]C(=O)N(C(C)(C)C)CC1 + hydrogen atom, [H] | 93.8 |
| C-H | [CH2]OC(=O)C1CCN(C(C)(C)C)C(=O)C1 + hydrogen atom, [H] | 99.5 |
| C-H | COC(=O)C1[CH]CN(C(C)(C)C)C(=O)C1 + hydrogen atom, [H] | 100.6 |
| C-O | methoxy radical, C[O] + CC(C)(C)N1CCC([C]=O)CC1=O | 100.8 |
| C-H | [CH2]C(C)(C)N1CCC(C(=O)OC)CC1=O + hydrogen atom, [H] | 101.6 |

## Nc1ccc(CC(=O)NCc2ccncc2)cc1

| bond | radicals formed | enthalpy of homolysis (kcal/mol) |
| --- | --- | --- |
| C-C | [CH2]c1ccc(N)cc1 + O=[C]NCc1ccncc1 | 77.1 |
| C-H | Nc1ccc(CC(=O)N[CH]c2ccncc2)cc1 + hydrogen atom, [H] | 81.2 |
| C-N | [NH]C(=O)Cc1ccc(N)cc1 + [CH2]c1ccncc1 | 85.7 |
| C-H | Nc1ccc([CH]C(=O)NCc2ccncc2)cc1 + hydrogen atom, [H] | 87.2 |
| N-H | [NH]c1ccc(CC(=O)NCc2ccncc2)cc1 + hydrogen atom, [H] | 91.4 |
| C-C | [CH2]NC(=O)Cc1ccc(N)cc1 + [c]1ccncc1 | 95.9 |
| C-N | Nc1ccc(C[C]=O)cc1 + [NH]Cc1ccncc1 | 98.6 |
| C-C | Nc1cc[c]cc1 + [CH2]C(=O)NCc1ccncc1 | 101.9 |
| C-N | amino radical, [NH2] + O=C(Cc1cc[c]cc1)NCc1ccncc1 | 104.7 |
| N-H | Nc1ccc(CC(=O)[N]Cc2ccncc2)cc1 + hydrogen atom, [H] | 105.9 |
| C-H | Nc1ccc(CC(=O)NCc2c[c]ncc2)cc1 + hydrogen atom, [H] | 107.4 |
| C-H | Nc1c[c]c(CC(=O)NCc2ccncc2)cc1 + hydrogen atom, [H] | 111.9 |
| C-H | Nc1ccc(CC(=O)NCc2[c]cncc2)cc1 + hydrogen atom, [H] | 113.1 |
| C-H | Nc1[c]cc(CC(=O)NCc2ccncc2)cc1 + hydrogen atom, [H] | 113.3 |

## CC(=O)CNC(=O)C(CC(N)=O)[N+](=O)[O-]

| bond | radicals formed | enthalpy of homolysis (kcal/mol) |
| --- | --- | --- |
| C-C | acetyl radical, C[C]=O + [CH2]NC(=O)C(CC(N)=O)[N+](=O)[O-] | 79.3 |
| C-C | CC(=O)CN[C]=O + NC(=O)C[CH][N+](=O)[O-] | 83.4 |
| C-H | CC(=O)[CH]NC(=O)C(CC(N)=O)[N+](=O)[O-] + hydrogen atom, [H] | 83.9 |
| C-C | methyl radical, [CH3] + NC(=O)CC(C(=O)NC[C]=O)[N+](=O)[O-] | 86.8 |
| C-C | CC(=O)CNC(=O)[CH][N+](=O)[O-] + [CH2]C(N)=O | 87.7 |
| C-C | [CH2]C(C(=O)NCC(C)=O)[N+](=O)[O-] + N[C]=O | 90.8 |
| C-H | CC(=O)CNC(=O)[C](CC(N)=O)[N+](=O)[O-] + hydrogen atom, [H] | 95.4 |
| C-N | [CH2]C(C)=O + [NH]C(=O)C(CC(N)=O)[N+](=O)[O-] | 95.7 |
| C-H | CC(=O)CNC(=O)C([CH]C(N)=O)[N+](=O)[O-] + hydrogen atom, [H] | 95.9 |
| C-H | [CH2]C(=O)CNC(=O)C(CC(N)=O)[N+](=O)[O-] + hydrogen atom, [H] | 96.8 |
| C-N | CC(=O)CNC(=O)C(C[C]=O)[N+](=O)[O-] + amino radical, [NH2] | 101.9 |
| C-N | CC(=O)C[NH] + NC(=O)CC([C]=O)[N+](=O)[O-] | 102.2 |
| N-H | CC(=O)C[N]C(=O)C(CC(N)=O)[N+](=O)[O-] + hydrogen atom, [H] | 112.4 |
| N-H | CC(=O)CNC(=O)C(CC([NH])=O)[N+](=O)[O-] + hydrogen atom, [H] | 113.3 |

## CC(=O)Oc1ccc(CO)cn1

| bond | radicals formed | enthalpy of homolysis (kcal/mol) |
| --- | --- | --- |
| C-O | acetyl radical, C[C]=O + [O]c1ccc(CO)cn1 | 79.6 |
| C-O | [CH2]c1ccc(OC(C)=O)nc1 + hydroxyl radical, [OH] | 81.7 |
| C-H | CC(=O)Oc1ccc([CH]O)cn1 + hydrogen atom, [H] | 83.6 |
| C-C | methyl radical, [CH3] + O=[C]Oc1ccc(CO)cn1 | 92.4 |
| C-O | CC([O])=O + OCc1cc[c]nc1 | 98.5 |
| C-H | [CH2]C(=O)Oc1ccc(CO)cn1 + hydrogen atom, [H] | 98.6 |
| C-C | CC(=O)Oc1cc[c]cn1 + [CH2]O | 100.7 |
| O-H | CC(=O)Oc1ccc(C[O])cn1 + hydrogen atom, [H] | 105.8 |
| C-H | CC(=O)Oc1ccc(CO)[c]n1 + hydrogen atom, [H] | 108.3 |
| C-H | CC(=O)Oc1c[c]c(CO)cn1 + hydrogen atom, [H] | 113.4 |
| C-H | CC(=O)Oc1[c]cc(CO)cn1 + hydrogen atom, [H] | 114.0 |

## CC(CCC(N)=O)N(C)C

| bond | radicals formed | enthalpy of homolysis (kcal/mol) |
| --- | --- | --- |
| C-N | C[N]C(C)CCC(N)=O + methyl radical, [CH3] | 78.2 |
| C-N | C[CH]CCC(N)=O + C[N]C | 80.0 |
| C-C | methyl radical, [CH3] + CN(C)[CH]CCC(N)=O | 82.3 |
| C-C | C[CH]N(C)C + [CH2]CC(N)=O | 83.0 |
| C-C | [CH2]C(C)N(C)C + [CH2]C(N)=O | 88.7 |
| C-C | [CH2]CC(C)N(C)C + N[C]=O | 89.7 |
| C-H | [CH2]N(C)C(C)CCC(N)=O + hydrogen atom, [H] | 92.2 |
| C-H | C[C](CCC(N)=O)N(C)C + hydrogen atom, [H] | 93.0 |
| C-H | CC(C[CH]C(N)=O)N(C)C + hydrogen atom, [H] | 96.0 |
| C-H | CC([CH]CC(N)=O)N(C)C + hydrogen atom, [H] | 98.2 |
| C-N | CC(CC[C]=O)N(C)C + amino radical, [NH2] | 100.0 |
| C-H | [CH2]C(CCC(N)=O)N(C)C + hydrogen atom, [H] | 101.8 |
| N-H | CC(CCC([NH])=O)N(C)C + hydrogen atom, [H] | 113.1 |

## CC(=O)Oc1cc(N(C)C)cc(CN)n1

| bond | radicals formed | enthalpy of homolysis (kcal/mol) |
| --- | --- | --- |
| C-N | C[N]c1cc(CN)nc(OC(C)=O)c1 + methyl radical, [CH3] | 75.7 |
| C-N | [CH2]c1cc(N(C)C)cc(OC(C)=O)n1 + amino radical, [NH2] | 76.1 |
| C-H | CC(=O)Oc1cc(N(C)C)cc([CH]N)n1 + hydrogen atom, [H] | 78.0 |
| C-O | acetyl radical, C[C]=O + CN(C)c1cc([O])nc(CN)c1 | 80.5 |
| C-H | [CH2]N(C)c1cc(CN)nc(OC(C)=O)c1 + hydrogen atom, [H] | 91.1 |
| C-C | methyl radical, [CH3] + CN(C)c1cc(CN)nc(O[C]=O)c1 | 91.8 |
| C-C | CC(=O)Oc1cc(N(C)C)c[c]n1 + [CH2]N | 93.8 |
| C-N | CC(=O)Oc1c[c]cc(CN)n1 + C[N]C | 98.3 |
| C-H | [CH2]C(=O)Oc1cc(N(C)C)cc(CN)n1 + hydrogen atom, [H] | 98.7 |
| C-O | CC([O])=O + CN(C)c1c[c]nc(CN)c1 | 99.0 |
| N-H | CC(=O)Oc1cc(N(C)C)cc(C[NH])n1 + hydrogen atom, [H] | 100.1 |
| C-H | CC(=O)Oc1cc(N(C)C)[c]c(CN)n1 + hydrogen atom, [H] | 112.6 |
| C-H | CC(=O)Oc1[c]c(N(C)C)cc(CN)n1 + hydrogen atom, [H] | 114.0 |